# Effects of one substituent (calculated, gas phase, 298.15 K, ±0.6 kcal/mol)

## Bond dissociation enthalpy

substituent: molecule, product, bond dissociation enthalpy (kcal/mol)
dimethylamino: CN(C)c1cccnc1C(C)(C)C, CN(C)c1c[c]cnc1C(C)(C)C + [H], 112.3
2-hydroxyethyl: CC(C)(C)c1ncccc1CCO, CC(C)(C)c1nc[c]cc1CCO + [H], 113.2
H: CC(C)(C)c1ccccn1, CC(C)(C)c1cc[c]cn1 + [H], 113.5
aminomethyl: CC(C)(C)c1ncccc1CN, CC(C)(C)c1nc[c]cc1CN + [H], 113.1
methylsulfonyl: CC(C)(C)c1ncccc1S(C)(=O)=O, CC(C)(C)c1nc[c]cc1S(C)(=O)=O + [H], 113.9
benzyl: CC(C)(C)c1ncccc1Cc1ccccc1, CC(C)(C)c1nc[c]cc1Cc1ccccc1 + [H], 113.2
amino: CC(C)(C)c1ncccc1N, CC(C)(C)c1nc[c]cc1N + [H], 113.0
carboxy: CC(C)(C)c1ncccc1C(=O)O, CC(C)(C)c1nc[c]cc1C(=O)O + [H], 113.8

hydroxy: O=Cc1ccc(O)nn1, O=Cc1c[c]c(O)nn1 + [H], 113.6
benzyl: O=Cc1ccc(Cc2ccccc2)nn1, O=Cc1c[c]c(Cc2ccccc2)nn1 + [H], 111.7
ethyl: CCc1ccc(C=O)nn1, CCc1[c]cc(C=O)nn1 + [H], 111.3
cyclopropyl: O=Cc1ccc(C2CC2)nn1, O=Cc1c[c]c(C2CC2)nn1 + [H], 111.6
mercapto: O=Cc1ccc(S)nn1, O=Cc1c[c]c(S)nn1 + [H], 112.0
vinyl: C=Cc1ccc(C=O)nn1, C=Cc1[c]cc(C=O)nn1 + [H], 110.7
tert-butyl: CC(C)(C)c1ccc(C=O)nn1, CC(C)(C)c1[c]cc(C=O)nn1 + [H], 110.5
trifluoromethyl: O=Cc1ccc(C(F)(F)F)nn1, O=Cc1c[c]c(C(F)(F)F)nn1 + [H], 113.4

## Loss of hydrogen from the alcohol

substituent: molecule, product, reaction enthalpy (kcal/mol)
carbamoyl: C#CCC(O)CC(N)=O, C#CCC(=O)CC(N)=O + [H][H], 19.0
methyl: C#CCC(O)CC, C#CCC(=O)CC + [H][H], 16.1
aminomethyl: C#CCC(O)CCN, C#CCC(=O)CCN + [H][H], 16.6
trifluoromethyl: C#CCC(O)CC(F)(F)F, C#CCC(=O)CC(F)(F)F + [H][H], 19.4
methylsulfonyloxy: C#CCC(O)COS(C)(=O)=O, C#CCC(=O)COS(C)(=O)=O + [H][H], 19.1
methylthio: C#CCC(O)CSC, C#CCC(=O)CSC + [H][H], 17.3
phenyl: C#CCC(O)Cc1ccccc1, C#CCC(=O)Cc1ccccc1 + [H][H], 16.9
acetamido: C#CCC(O)CNC(C)=O, C#CCC(=O)CNC(C)=O + [H][H], 18.0